Computed tautomers (isolated molecules, 298.15 K, ±0.3 to 0.7 kcal/mol):

tautomer A                     tautomer B                   ΔH (A to B) (kcal/mol)  ΔG (A to B) (kcal/mol)  B at equilibrium (%)
COCC(C=CO)CCCO                 COCC(CC=O)CCCO               -7.6                    -6.9                    >99
N=C(O)N1CCC(Cl)C=C1O           NC(=O)N1CCC(Cl)CC1=O         -37.7                   -37.7                   >99
N=C(O)N1CCC(Cl)CC1=O           NC(=O)N1CCC(Cl)CC1=O         -13.6                   -14.1                   >99
NC(=O)N1CCC(Cl)C=C1O           NC(=O)N1CCC(Cl)CC1=O         -18.1                   -18.4                   >99
Cc1ccc(C2=C(O)C(O)N=C2O)cc1    Cc1ccc(C2C(=O)NC(=O)C2O)cc1  -27.0                   -27.1                   >99
Cc1ccc(C2C(=O)N=C(O)C2O)cc1    Cc1ccc(C2C(=O)NC(=O)C2O)cc1  -17.5                   -17.5                   >99
Cc1ccc(C2C(=O)NC(O)C2=O)cc1    Cc1ccc(C2C(=O)NC(=O)C2O)cc1  -13.5                   -13.0                   >99
Cc1ccc(-c2c(O)[nH]c(O)c2O)cc1  Cc1ccc(C2C(=O)NC(=O)C2O)cc1  -33.3                   -32.1                   >99
C=C(O)Oc1coc(CO)n1             CC(=O)Oc1coc(CO)n1           -27.2                   -27.8                   >99
C=CC=CCC(C)=O                  CC=C=CCC(C)=O                13.3                    12.8                    <1
C=C(O)CC=C=CC                  CC=C=CCC(C)=O                -11.3                   -12.0                   >99
C=CC=CCC(=C)O                  CC=C=CCC(C)=O                2.2                     1.0                     15
C=CCC=CC(=C)O                  CC=C=CCC(C)=O                0.6                     -0.5                    69
O=C1CC(=C(O)O)CN1C(F)(F)F      O=C(O)C1CC(=O)N(C(F)(F)F)C1  -23.8                   -23.0                   >99
O=C(O)C1C=C(O)N(C(F)(F)F)C1    O=C(O)C1CC(=O)N(C(F)(F)F)C1  -21.8                   -22.0                   >99
OC1=CC(=C(O)O)CN1C(F)(F)F      O=C(O)C1CC(=O)N(C(F)(F)F)C1  -43.4                   -42.5                   >99
[O-][N+](O)=CC#CCC(F)(F)F      O=[N+]([O-])CC#CCC(F)(F)F    -7.3                    -7.4                    >99
CC(=O)Oc1cc(Cl)[nH]n1          CC(=O)Oc1cc(Cl)n[nH]1        -0.7                    -0.5                    70
C=C(O)Oc1cc(Cl)n[nH]1          CC(=O)Oc1cc(Cl)n[nH]1        -27.7                   -27.7                   >99
N#CC(O)=C(O)OCCl               N#CC(O)C(=O)OCCl             -17.5                   -17.7                   >99
N#CC(=O)C(O)OCCl               N#CC(O)C(=O)OCCl             -14.4                   -14.4                   >99
CP(C)c1n[nH]cc1N               CP(C)c1[nH]ncc1N             -0.3                    -0.4                    68
C=C(O)N(C)CB(O)O               CC(=O)N(C)CB(O)O             -25.9                   -26.3                   >99
CSC(O)=CO                      CSC(=O)CO                    -17.3                   -17.7                   >99
CSC(O)C=O                      CSC(=O)CO                    -9.6                    -10.2                   >99